Calculated enthalpies of isomers (isolated molecules, 298.15 K, machine-learned potential, ±1 kJ/mol)

C14H11F3O

isomer: relative enthalpy (kJ/mol)
C#C/C=C\OCC(=C)c1ccc(C(F)(F)F)cc1: 4
C#C/C=C/OCC(=C)c1ccc(C(F)(F)F)cc1: 0

C4H6OS

OCC#CCS: 149
S=CC[C@@H]1CO1: 138
C=C(S)[C@@H]1CO1: 128
CS[C@@H]1CC1=O: 127
C#CC[C@@H](O)S: 127
CS/C=C/C=O: 28
O=C(S)C1CC1: 10
C=CCC(=O)S: 0

C7H10O3S

CC(=O)/C=C\C=C/S(C)(=O)=O: 17
CC(=O)/C=C\C=C\S(C)(=O)=O: 11
CC(=O)/C=C/C=C\S(C)(=O)=O: 7
CC(=O)/C=C/C=C/S(C)(=O)=O: 0

C10H8ClN

N#Cc1cccc(/C=C\CCl)c1: 5
N#Cc1cccc(/C=C/CCl)c1: 0

C10H16O2

C=CC[C@@H](O)/C=C\C(=O)C(C)C: 4
C=CC[C@@H](O)/C=C/C(=O)C(C)C: 0

C5H6N2O2

CC(=O)Oc1cc[nH]n1: 48
COC(=O)c1ccn[nH]1: 41
O=C(O)Cc1ccn[nH]1: 0

C7H6F6O

C=C(CO/C=C\C(F)(F)F)C(F)(F)F: 11
C=C(CO/C=C/C(F)(F)F)C(F)(F)F: 0

C8H11NO2

O=C1N[C@@H]([C@@H]2CO2)[C@H]1C1CC1: 2
O=C1N[C@@H]([C@H]2CO2)[C@H]1C1CC1: 2
O=C1N[C@@H]([C@H]2CO2)[C@@H]1C1CC1: 1
O=C1N[C@@H]([C@@H]2CO2)[C@@H]1C1CC1: 0